Reaction thermochemistry (calculated, isolated molecules, 298.15 K, ±0.6 kcal/mol):

reaction: type | reaction enthalpy (kcal/mol)
CS(=O)(=O)NC(N)=S + ClCl (chlorine) → NC(=S)NS(=O)(=O)CCl + Cl (hydrogen chloride): chlorination of a saturated carbon | -21.9